Reaction energies, calculated (isolated molecules, 298.15 K, from a machine-learned potential, ±3 kJ/mol):

| reaction | reaction enthalpy (kJ/mol) |
| --- | --- |
| Cc1c[nH]c2cc(C#N)ccc12 + chlorine (ClCl) ⇌ N#Cc1ccc2c(CCl)c[nH]c2c1 + hydrogen chloride (Cl) | -114 |
| Cc1c[nH]c2cc(C#N)ccc12 + chlorine (ClCl) ⇌ Cc1c[nH]c2cc(C#N)cc(Cl)c12 + hydrogen chloride (Cl) | -118 |
| Cc1c[nH]c2cc(C#N)ccc12 + water (O) ⇌ Cc1c[nH]c2cc(C(N)=O)ccc12 | -72 |
| Cc1c[nH]c2cc(C#N)ccc12 + chlorine (ClCl) ⇌ Cc1c[nH]c2cc(C#N)c(Cl)cc12 + hydrogen chloride (Cl) | -113 |
| Cc1c[nH]c2cc(C#N)ccc12 + methane (C) ⇌ hydrogen cyanide (C#N) + Cc1ccc2c(C)c[nH]c2c1 | 46 |
| Cc1c[nH]c2cc(C#N)ccc12 + nitric acid (O[N+](=O)[O-]) ⇌ Cc1c[nH]c2c([N+](=O)[O-])c(C#N)ccc12 + water (O) | -113 |
| Cc1c[nH]c2cc(C#N)ccc12 + nitric acid (O[N+](=O)[O-]) ⇌ Cc1c[nH]c2cc(C#N)c([N+](=O)[O-])cc12 + water (O) | -106 |
| CC(C)c1ccc(N(C)C)s1 + chlorine (ClCl) ⇌ CC(C)c1cc(Cl)c(N(C)C)s1 + hydrogen chloride (Cl) | -110 |
| CC(C)c1ccc(N(C)C)s1 + nitric acid (O[N+](=O)[O-]) ⇌ CC(C)c1sc(N(C)C)cc1[N+](=O)[O-] + water (O) | -128 |
| CC(C)c1ccc(N(C)C)s1 + methane (C) ⇌ ethane (CC) + CCc1ccc(N(C)C)s1 | 18 |
| CC(C)c1ccc(N(C)C)s1 + methane (C) ⇌ propane (CCC) + Cc1ccc(N(C)C)s1 | 18 |
| CC(C)c1ccc(N(C)C)s1 + nitric acid (O[N+](=O)[O-]) ⇌ CC(C)c1cc([N+](=O)[O-])c(N(C)C)s1 + water (O) | -119 |
| CC(C)c1ccc(N(C)C)s1 + chlorine (ClCl) ⇌ CC(C)c1sc(N(C)C)cc1Cl + hydrogen chloride (Cl) | -123 |
| CC(C)c1ccc(N(C)C)s1 + chlorine (ClCl) ⇌ CC(CCl)c1ccc(N(C)C)s1 + hydrogen chloride (Cl) | -122 |
| CC(C)c1ccc(N(C)C)s1 + chlorine (ClCl) ⇌ CN(C)c1ccc(C(C)(C)Cl)s1 + hydrogen chloride (Cl) | -133 |
| Fc1cncc(C(F)(F)F)c1 + methane (C) ⇌ Cc1cncc(F)c1 + fluoroform (FC(F)F) | 11 |
| Fc1cncc(C(F)(F)F)c1 + chlorine (ClCl) ⇌ Fc1cncc(C(F)(F)F)c1Cl + hydrogen chloride (Cl) | -100 |
| Fc1cncc(C(F)(F)F)c1 + nitric acid (O[N+](=O)[O-]) ⇌ O=[N+]([O-])c1ncc(F)cc1C(F)(F)F + water (O) | -87 |
| Fc1cncc(C(F)(F)F)c1 + nitric acid (O[N+](=O)[O-]) ⇌ O=[N+]([O-])c1c(F)cncc1C(F)(F)F + water (O) | -66 |
| Fc1cncc(C(F)(F)F)c1 + chlorine (ClCl) ⇌ Fc1cc(C(F)(F)F)cnc1Cl + hydrogen chloride (Cl) | -118 |